**Tautomers (calculated, gas phase, 298.15 K, ±0.02 eV)**

tautomer A: tautomer B; ΔH (A to B) (eV); ΔG (A to B) (eV); B at equilibrium (%)
CC(C)(C=[N+]([O-])O)c1ccccc1: CC(C)(C[N+](=O)[O-])c1ccccc1; -0.530; -0.523; >99
C=C(O)C=CC=NB(O)O: CC(=O)C=CC=NB(O)O; -0.384; -0.414; >99
O=C(NC=[N+]([O-])O)OC=C(O)O: O=C(O)COC(=O)NC[N+](=O)[O-]; -1.590; -1.596; >99
O=[N+]([O-])CN=C(O)OC=C(O)O: O=C(O)COC(=O)NC[N+](=O)[O-]; -1.859; -1.912; >99
O=C(O)COC(O)=NC[N+](=O)[O-]: O=C(O)COC(=O)NC[N+](=O)[O-]; -0.837; -0.843; >99
O=C(O)COC(O)=NC=[N+]([O-])O: O=C(O)COC(=O)NC[N+](=O)[O-]; -0.987; -1.024; >99
NC(=O)C1=NOC(=O)C1: NC(=O)c1cc(O)on1; 0.211; 0.213; <1
N=C(O)c1cc(=O)o[nH]1: NC(=O)c1cc(O)on1; -0.647; -0.676; >99
N=C(O)c1cc(O)on1: NC(=O)c1cc(O)on1; -0.550; -0.579; >99
NC(=O)c1cc(=O)o[nH]1: NC(=O)c1cc(O)on1; -0.099; -0.108; 99
C=C(O)C(N)(C#N)CCOC: COCCC(N)(C#N)C(C)=O; -0.466; -0.500; >99
C=CC1C(=S)C=CC=C1Br: C=Cc1c(S)cccc1Br; -1.078; -1.085; >99
CC(C)(C)CS(=O)(=O)c1nnc[nH]1: CC(C)(C)CS(=O)(=O)c1nc[nH]n1; -0.117; -0.114; 99
CC(C)(C)CS(=O)(=O)c1ncn[nH]1: CC(C)(C)CS(=O)(=O)c1nc[nH]n1; 0.100; 0.101; 2
C1=C(Oc2ccccc2)NNC1: c1ccc(OC2=NNCC2)cc1; -0.658; -0.651; >99
C=CCNC=[N+]([O-])O: C=CCNC[N+](=O)[O-]; -0.502; -0.477; >99
CC(C)(C)c1cccc(C(=N)O)c1: CC(C)(C)c1cccc(C(N)=O)c1; -0.493; -0.506; >99
OC1=C(C(F)(F)F)CC(O)O1: O=C1OC(O)CC1C(F)(F)F; -0.875; -0.871; >99
C=C(O)Nc1cccc(OCBr)c1: CC(=O)Nc1cccc(OCBr)c1; -1.058; -1.083; >99
CC(O)=Nc1cccc(OCBr)c1: CC(=O)Nc1cccc(OCBr)c1; -0.416; -0.443; >99